## Computed bond strengths (gas phase, 298.15 K, from a machine-learned potential, ±0.5 kcal/mol)

### Brc1ccc(C2CC2)nc1

bond: radicals formed; bond dissociation enthalpy (kcal/mol)
C-Br: bromine atom ([Br]) + [c]1ccc(C2CC2)nc1; 82.4
C-H: Brc1ccc([C]2CC2)nc1 + hydrogen atom ([H]); 101.0
C-H: Brc1[c]nc(C2CC2)cc1 + hydrogen atom ([H]); 108.1
C-H: Brc1ccc(C2[CH]C2)nc1 + hydrogen atom ([H]); 109.0
C-C: Brc1cc[c]nc1 + [CH]1CC1; 111.8
C-H: Brc1c[c]c(C2CC2)nc1 + hydrogen atom ([H]); 112.8
C-H: Brc1[c]cc(C2CC2)nc1 + hydrogen atom ([H]); 113.3

### Brc1ccc(Cc2ccccc2)nc1

C-H: Brc1ccc([CH]c2ccccc2)nc1 + hydrogen atom ([H]); 81.6
C-Br: bromine atom ([Br]) + [c]1ccc(Cc2ccccc2)nc1; 82.2
C-C: Brc1cc[c]nc1 + benzyl radical ([CH2]c1ccccc1); 88.2
C-C: [CH2]c1ccc(Br)cn1 + phenyl radical ([c]1ccccc1); 91.6
C-H: Brc1[c]nc(Cc2ccccc2)cc1 + hydrogen atom ([H]); 108.4
C-H: Brc1ccc(Cc2[c]cccc2)nc1 + hydrogen atom ([H]); 112.5
C-H: Brc1ccc(Cc2c[c]ccc2)nc1 + hydrogen atom ([H]); 112.5
C-H: Brc1c[c]c(Cc2ccccc2)nc1 + hydrogen atom ([H]); 112.8
C-H: Brc1ccc(Cc2cc[c]cc2)nc1 + hydrogen atom ([H]); 112.9
C-H: Brc1[c]cc(Cc2ccccc2)nc1 + hydrogen atom ([H]); 113.2

### C#Cc1ccc(Br)cn1

C-Br: C#Cc1cc[c]cn1 + bromine atom ([Br]); 82.0
C-H: C#Cc1ccc(Br)[c]n1 + hydrogen atom ([H]); 108.5
C-H: C#Cc1c[c]c(Br)cn1 + hydrogen atom ([H]); 113.7
C-H: C#Cc1[c]cc(Br)cn1 + hydrogen atom ([H]); 113.8
C-H: [C]#Cc1ccc(Br)cn1 + hydrogen atom ([H]); 132.7
C-C: [C]#C + Brc1cc[c]nc1; 133.6

### C#Cc1ccc(Br)nc1

C-Br: C#Cc1cc[c]nc1 + bromine atom ([Br]); 77.7
C-H: C#Cc1[c]nc(Br)cc1 + hydrogen atom ([H]); 109.3
C-H: C#Cc1[c]cc(Br)nc1 + hydrogen atom ([H]); 113.8
C-H: C#Cc1c[c]c(Br)nc1 + hydrogen atom ([H]); 114.4
C-H: [C]#Cc1ccc(Br)nc1 + hydrogen atom ([H]); 131.8
C-C: [C]#C + Brc1cc[c]cn1; 140.4

### C#Cc1ccc(C#C)nc1

C-H: C#Cc1[c]nc(C#C)cc1 + hydrogen atom ([H]); 108.3
C-H: C#Cc1[c]cc(C#C)nc1 + hydrogen atom ([H]); 113.7
C-H: C#Cc1c[c]c(C#C)nc1 + hydrogen atom ([H]); 114.0
C-H: [C]#Cc1ccc(C#C)nc1 + hydrogen atom ([H]); 131.4
C-H: [C]#Cc1ccc(C#C)cn1 + hydrogen atom ([H]); 132.5
C-C: C#Cc1cc[c]nc1 + [C]#C; 133.5
C-C: [C]#C + C#Cc1cc[c]cn1; 140.2

### C#Cc1ccc(C#N)cn1

C-H: C#Cc1ccc(C#N)[c]n1 + hydrogen atom ([H]); 108.7
C-H: C#Cc1c[c]c(C#N)cn1 + hydrogen atom ([H]); 114.2
C-H: C#Cc1[c]cc(C#N)cn1 + hydrogen atom ([H]); 114.5
C-C: C#Cc1cc[c]cn1 + [C]#N; 132.8
C-C: [C]#C + N#Cc1cc[c]nc1; 133.4
C-H: [C]#Cc1ccc(C#N)cn1 + hydrogen atom ([H]); 134.0

### C#Cc1ccc(C(=O)O)cn1

C-C: C#Cc1cc[c]cn1 + O=[C]O; 106.8
C-H: C#Cc1ccc(C(=O)O)[c]n1 + hydrogen atom ([H]); 108.4
C-O: C#Cc1ccc([C]=O)cn1 + hydroxyl radical ([OH]); 110.0
O-H: C#Cc1ccc(C([O])=O)cn1 + hydrogen atom ([H]); 110.6
C-H: C#Cc1c[c]c(C(=O)O)cn1 + hydrogen atom ([H]); 113.9
C-H: C#Cc1[c]cc(C(=O)O)cn1 + hydrogen atom ([H]); 114.3
C-C: [C]#C + O=C(O)c1cc[c]nc1; 133.2
C-H: [C]#Cc1ccc(C(=O)O)cn1 + hydrogen atom ([H]); 133.8

### C#Cc1ccc(C(=O)OC)nc1

C-O: C#Cc1ccc(C([O])=O)nc1 + methyl radical ([CH3]); 87.8
C-H: C#Cc1ccc(C(=O)O[CH2])nc1 + hydrogen atom ([H]); 99.1
C-C: C#Cc1cc[c]nc1 + CO[C]=O; 100.6
C-O: C#Cc1ccc([C]=O)nc1 + methoxy radical (C[O]); 100.7
C-H: C#Cc1[c]nc(C(=O)OC)cc1 + hydrogen atom ([H]); 108.3
C-H: C#Cc1[c]cc(C(=O)OC)nc1 + hydrogen atom ([H]); 113.7
C-H: C#Cc1c[c]c(C(=O)OC)nc1 + hydrogen atom ([H]); 115.0
C-H: [C]#Cc1ccc(C(=O)OC)nc1 + hydrogen atom ([H]); 132.1
C-C: [C]#C + COC(=O)c1cc[c]cn1; 140.0